Reaction enthalpies from bond strengths, computed (gas phase, 298.15 K, bond dissociation enthalpies in kcal/mol, from a machine-learned potential, ±0.5 kcal/mol)

Cc1ncncn1 + hydrogen fluoride (F) -> Cc1ncnc(F)n1 + hydrogen ([H][H]): ΔH 10.7 kcal/mol
  broken: C-H in Cc1ncncn1 107.8, F-H in hydrogen fluoride (F) 136.3
  formed: C-F in Cc1ncnc(F)n1 129.3, H-H in hydrogen ([H][H]) 104.1

Cc1nnc(F)s1 + hydrogen chloride (Cl) -> Fc1nnc(CCl)s1 + hydrogen ([H][H]): ΔH 19.9 kcal/mol
  broken: C-H in Cc1nnc(F)s1 91.3, Cl-H in hydrogen chloride (Cl) 103.0
  formed: C-Cl in Fc1nnc(CCl)s1 70.3, H-H in hydrogen ([H][H]) 104.1

Cc1nnc(OC#N)o1 + methane (C) -> ethane (CC) + N#COc1nnco1: ΔH 11.0 kcal/mol
  broken: C-C in Cc1nnc(OC#N)o1 118.6, C-H in methane (C) 104.7
  formed: C-C in ethane (CC) 90.0, C-H in N#COc1nnco1 122.3

Cc1nnc[nH]1 + chlorine (ClCl) -> Cc1nnc(Cl)[nH]1 + hydrogen chloride (Cl): ΔH -26.2 kcal/mol
  broken: C-H in Cc1nnc[nH]1 118.1, Cl-Cl in chlorine (ClCl) 57.8
  formed: C-Cl in Cc1nnc(Cl)[nH]1 99.1, H-Cl in hydrogen chloride (Cl) 103.0